Enthalpies of homolysis, calculated (isolated molecules, 298.15 K, machine-learned potential, ±0.5 kcal/mol):

C#CC1CC(OC(C)=O)CCC1=O

bond: radicals formed; enthalpy of homolysis (kcal/mol)
C-H: C#C[C]1CC(OC(C)=O)CCC1=O + hydrogen atom ([H]); 83.0
C-O: C#CC1C[CH]CCC1=O + CC([O])=O; 90.2
C-H: C#CC1CC(OC(C)=O)C[CH]C1=O + hydrogen atom ([H]); 92.3
C-C: C#CC1CC(O[C]=O)CCC1=O + methyl radical ([CH3]); 94.4
C-H: C#CC1CC(OC([CH2])=O)CCC1=O + hydrogen atom ([H]); 98.5
C-H: C#CC1CC(OC(C)=O)[CH]CC1=O + hydrogen atom ([H]); 100.0
C-H: C#CC1C[C](OC(C)=O)CCC1=O + hydrogen atom ([H]); 100.1
C-H: C#CC1[CH]C(OC(C)=O)CCC1=O + hydrogen atom ([H]); 100.8
C-O: C#CC1CC([O])CCC1=O + acetyl radical (C[C]=O); 101.3
C-C: [C]#C + CC(=O)OC1C[CH]C(=O)CC1; 114.5
C-H: [C]#CC1CC(OC(C)=O)CCC1=O + hydrogen atom ([H]); 133.5

C#CC1CC(S(C)(=O)=O)CCC1=O

C-S: C#CC1C[CH]CCC1=O + C[S](=O)=O; 71.4
C-S: C#CC1CC([S](=O)=O)CCC1=O + methyl radical ([CH3]); 71.8
C-H: C#C[C]1CC(S(C)(=O)=O)CCC1=O + hydrogen atom ([H]); 83.6
C-H: C#CC1CC(S(C)(=O)=O)C[CH]C1=O + hydrogen atom ([H]); 91.9
C-H: C#CC1C[C](S(C)(=O)=O)CCC1=O + hydrogen atom ([H]); 97.8
C-H: C#CC1CC(S(C)(=O)=O)[CH]CC1=O + hydrogen atom ([H]); 99.4
C-H: C#CC1[CH]C(S(C)(=O)=O)CCC1=O + hydrogen atom ([H]); 100.2
C-H: C#CC1CC(S([CH2])(=O)=O)CCC1=O + hydrogen atom ([H]); 104.3
C-C: [C]#C + CS(=O)(=O)C1C[CH]C(=O)CC1; 115.2
C-H: [C]#CC1CC(S(C)(=O)=O)CCC1=O + hydrogen atom ([H]); 133.4

C#CC1CC(S)CCC1=O

C-S: C#CC1C[CH]CCC1=O + sulfanyl radical ([SH]); 74.8
C-H: C#C[C]1CC(S)CCC1=O + hydrogen atom ([H]); 83.5
S-H: C#CC1CC([S])CCC1=O + hydrogen atom ([H]); 87.9
C-H: C#CC1CC(S)C[CH]C1=O + hydrogen atom ([H]); 92.5
C-H: C#CC1C[C](S)CCC1=O + hydrogen atom ([H]); 94.2
C-H: C#CC1CC(S)[CH]CC1=O + hydrogen atom ([H]); 99.3
C-H: C#CC1[CH]C(S)CCC1=O + hydrogen atom ([H]); 100.0
C-C: [C]#C + O=C1[CH]CC(S)CC1; 115.2
C-H: [C]#CC1CC(S)CCC1=O + hydrogen atom ([H]); 133.4

C#CC1CC([N+](=O)[O-])CCC1=O

C-N: C#CC1C[CH]CCC1=O + O=[N+][O-]; 61.2
C-H: C#C[C]1CC([N+](=O)[O-])CCC1=O + hydrogen atom ([H]); 83.4
C-H: C#CC1CC([N+](=O)[O-])C[CH]C1=O + hydrogen atom ([H]); 93.6
C-H: C#CC1C[C]([N+](=O)[O-])CCC1=O + hydrogen atom ([H]); 95.3
C-H: C#CC1CC([N+](=O)[O-])[CH]CC1=O + hydrogen atom ([H]); 99.7
C-H: C#CC1[CH]C([N+](=O)[O-])CCC1=O + hydrogen atom ([H]); 101.3
C-C: [C]#C + O=C1[CH]CC([N+](=O)[O-])CC1; 114.7
C-H: [C]#CC1CC([N+](=O)[O-])CCC1=O + hydrogen atom ([H]); 133.7

C#CC1CCC(=O)C(C#C)C1

C-H: C#C[C]1CC(C#C)CCC1=O + hydrogen atom ([H]); 82.8
C-H: C#C[C]1CCC(=O)C(C#C)C1 + hydrogen atom ([H]); 87.4
C-H: C#CC1C[CH]C(=O)C(C#C)C1 + hydrogen atom ([H]); 91.8
C-H: C#CC1[CH]CC(=O)C(C#C)C1 + hydrogen atom ([H]); 100.2
C-H: C#CC1[CH]C(C#C)C(=O)CC1 + hydrogen atom ([H]); 100.9
C-C: C#CC1C[CH]C(=O)CC1 + [C]#C; 114.5
C-C: [C]#C + C#CC1C[CH]CCC1=O; 123.9
C-H: [C]#CC1CCC(=O)C(C#C)C1 + hydrogen atom ([H]); 132.9
C-H: [C]#CC1CC(C#C)CCC1=O + hydrogen atom ([H]); 133.3

C#CC1CCC(=O)C(C#N)C1

C-H: C#CC1CCC(=O)[C](C#N)C1 + hydrogen atom ([H]); 87.0
C-H: C#C[C]1CCC(=O)C(C#N)C1 + hydrogen atom ([H]); 88.1
C-H: C#CC1C[CH]C(=O)C(C#N)C1 + hydrogen atom ([H]); 92.2
C-H: C#CC1[CH]CC(=O)C(C#N)C1 + hydrogen atom ([H]); 100.1
C-H: C#CC1[CH]C(C#N)C(=O)CC1 + hydrogen atom ([H]); 101.1
C-C: C#CC1C[CH]C(=O)CC1 + [C]#N; 109.1
C-C: [C]#C + N#CC1C[CH]CCC1=O; 123.9
C-H: [C]#CC1CCC(=O)C(C#N)C1 + hydrogen atom ([H]); 133.6